## Calculated enthalpies of isomers of C12H15NO3S (gas phase, 298.15 K, ±0.012 eV)

{"isomer": "C[S@@](=O)[C@H]1CC[C@H](c2ccc([N+](=O)[O-])cc2)C1", "relative_enthalpy_ev": 0.066}
{"isomer": "C[S@@](=O)[C@@H]1CC[C@H](c2ccc([N+](=O)[O-])cc2)C1", "relative_enthalpy_ev": 0.063}
{"isomer": "C[S@@](=O)[C@@H]1CC[C@@H](c2ccc([N+](=O)[O-])cc2)C1", "relative_enthalpy_ev": 0.046}
{"isomer": "C[S@@](=O)[C@H]1CC[C@@H](c2ccc([N+](=O)[O-])cc2)C1", "relative_enthalpy_ev": 0.000}